Electron affinities of radicals (computed, isolated molecules, 298.15 K, ±0.5 kcal/mol)

radical: anion, electron affinity (kcal/mol)
[CH2]C(=O)C(C)CN(C)C: [CH2-]C(=O)C(C)CN(C)C, 44.8
C[C](CN(C)C)C(C)=O: CC(=O)[C-](C)CN(C)C, 37.7
O=C[CH]CC(=O)CF: O=C[CH-]CC(=O)CF, 56.2
O=CC[CH]C(=O)CF: O=CC[CH-]C(=O)CF, 57.0
O=CCCC(=O)[CH]F: O=CCCC(=O)[CH-]F, 47.5
CCC1=C[N]C(F)=N1: CCc1c[n-]c(F)n1, 60.9